**Calculated bonds broken and formed (gas phase, 298.15 K, bond dissociation enthalpies in kJ/mol, machine-learned potential, ±3 kJ/mol)**

Brc1cccc(Cc2ccccc2)n1 + ClCl (chlorine) → Clc1ccccc1 (chlorobenzene) + ClCc1cccc(Br)n1: ΔH -77 kJ/mol
  broken: C-C in Brc1cccc(Cc2ccccc2)n1 384, Cl-Cl in ClCl (chlorine) 242
  formed: C-Cl in Clc1ccccc1 (chlorobenzene) 405, C-Cl in ClCc1cccc(Br)n1 298

COC(=O)c1ccc(P(C)(C)=O)o1 + ClCl (chlorine) → COC(=O)c1ccc(P(C)(=O)CCl)o1 + Cl (hydrogen chloride): ΔH -96 kJ/mol
  broken: C-H in COC(=O)c1ccc(P(C)(C)=O)o1 432, Cl-Cl in ClCl (chlorine) 242
  formed: C-Cl in COC(=O)c1ccc(P(C)(=O)CCl)o1 339, H-Cl in Cl (hydrogen chloride) 431